Calculated heats of reaction (isolated molecules, 298.15 K, ±3 kJ/mol)

reaction,heat of reaction (kJ/mol)
CC(=O)Oc1cccnc1C(C)C + ClCl = CC(=O)Oc1ccc(Cl)nc1C(C)C + Cl,-128
CC(=O)Oc1cccnc1C(C)C + O[N+](=O)[O-] = CC(=O)Oc1c([N+](=O)[O-])ccnc1C(C)C + O,-103
CC(=O)Oc1cccnc1C(C)C + ClCl = CC(=O)Oc1cccnc1C(C)CCl + Cl,-123
CC(=O)Oc1cccnc1C(C)C + ClCl = CC(C)c1ncccc1OC(=O)CCl + Cl,-94